One bond to hydrogen stretched or pressed: calculated positions (Å) and forces (eV/Å, ±0.009); atoms in the order of the SMILES, hydrogens last

molecule            bond    relaxed length (Å)  length (Å)  force on H, away from its neighbour (eV/Å)  energy above the relaxed shape (eV)
C=C(/C=C\Cl)C(C)=O  C7–H13  1.09                1.00        3.83                                        0.15

## C=C(/C=C\Cl)C(C)=O

atom  x (Å)  y (Å)  z (Å)  Fx (eV/Å)  Fy (eV/Å)  Fz (eV/Å)
C1    -0.98  1.02   -0.06  -0.01      0.00       0.03
C2    0.00   0.14   0.20   0.01       0.01       -0.03
C3    0.39   -0.31  1.54   0.01       -0.01      -0.01
C4    -0.35  -0.43  2.65   -0.02      0.00       0.03
Cl5   -2.03  -0.06  2.79   0.01       0.00       0.00
C6    0.83   -0.42  -0.91  -0.09      0.07       0.06
C7    0.47   -0.09  -2.34  -2.28      1.75       2.19
O8    1.78   -1.13  -0.66  0.02       -0.02      -0.03
H9    -1.57  1.47   0.72   0.01       0.00       -0.01
H10   -1.20  1.31   -1.08  0.00       0.00       -0.01
H11   1.41   -0.65  1.63   0.00       0.00       0.00
H12   0.07   -0.80  3.57   0.00       0.00       -0.01
H13   1.11   -0.58  -2.94  2.42       -1.87      -2.30
H14   0.56   0.98   -2.52  -0.04      0.03       0.04
H15   -0.55  -0.39  -2.56  -0.04      0.03       0.04